Cube of single atoms of H, O and S, H16SO, computed

Start (Å):
H 1.16 0.10 -0.03
H 2.32 -0.09 -0.05
H 2.55 1.05 -0.05
H 2.47 2.28 0.04
H 1.61 2.35 0.04
H 0.30 2.44 0.09
H -0.02 1.70 -0.05
H -0.00 -0.04 1.90
H 1.75 0.03 2.52
H 2.44 0.44 2.39
H 2.51 1.64 2.47
H 2.21 2.43 2.52
H 1.05 2.41 2.45
H -0.08 2.42 2.55
H 0.07 1.13 2.50
S 2.46 -0.07 1.20
O 2.47 2.48 1.36
H -0.03 2.60 1.23

Relaxed: H2S, H2O (water), 5 H2 and 2 H
Energy released: 2048 kJ/mol, ±2%

* * *

Snake of single atoms of O, O12

Start (Å):
O 0.10 -0.04 -0.00
O 0.57 1.09 -0.04
O 1.62 1.65 0.04
O 2.65 0.86 -0.02
O 3.31 -0.21 -0.06
O 4.00 -1.14 0.05
O 4.97 -1.68 -0.08
O 5.83 -0.74 0.12
O 6.56 0.37 0.10
O 7.35 1.34 0.16
O 8.31 1.52 -0.05
O 9.12 0.48 0.04

Relaxed: 6 O2 (oxygen)
Energy released: 3374 kJ/mol, ±2%

Relaxed positions (Å):
O -1.58 0.26 0.09
O -1.99 1.40 0.11
O 1.03 2.51 0.28
O 1.47 1.38 0.29
O 3.02 -1.24 0.26
O 2.56 -2.36 0.19
O 5.87 -2.86 0.02
O 6.18 -1.70 -0.04
O 7.83 0.91 0.05
O 7.89 2.11 -0.07
O 11.03 2.15 -0.43
O 11.08 0.95 -0.49

* * *

Stick-man of single atoms of Be and O, Be6O13

Start (Å):
O 1.73 -0.07 -0.03
O 0.94 1.62 -0.04
O -0.95 1.53 0.02
O -1.87 -0.03 -0.06
Be -0.82 -1.52 0.11
O 0.89 -1.59 -0.08
O 0.04 -3.56 0.17
O -0.08 -5.50 -0.01
Be -0.07 -7.24 -0.00
O -4.23 -3.17 -0.02
O -2.45 -3.27 0.09
Be 2.70 -2.14 0.06
Be 4.33 -1.19 0.03
Be -2.94 -12.03 -0.04
O -2.12 -10.62 0.06
O -1.31 -9.38 -0.02
O 1.38 -9.35 0.02
Be 2.14 -10.68 0.06
O 3.00 -12.07 0.08

Relaxed: Be5O11 and BeO2
Energy released: 777 kcal/mol, ±2%

Relaxed positions (Å):
O (5.16, -0.46, -0.88); O (4.12, 0.41, -0.69); O (-0.44, -3.54, 1.10); O (-1.20, -4.20, -0.07); Be (0.24, -3.74, -0.39); O (0.88, -2.93, -1.57); O (1.74, -4.02, -0.81); O (-0.01, -4.75, 1.77); Be (-1.24, -5.50, 1.03); O (-4.18, -7.06, -1.19); O (-3.67, -7.85, -0.43); Be (2.34, -2.57, -1.10); Be (3.72, -1.10, -0.92); Be (-2.39, -7.20, 0.88); O (-2.85, -7.09, 2.28); O (-2.78, -5.78, 1.42); O (-0.96, -7.00, 0.34); Be (0.29, -7.62, 0.02); O (1.55, -8.25, -0.40)

Heated to 2200 K, 1.5 ps at each temperature: Be6O7 and 3 O2

* * *

Table of single atoms of Br and K, K18Br4

Start (Å):
K -7.07 -4.79 0.05
K -3.76 -4.59 0.09
K -0.27 -4.69 -0.02
K 3.09 -4.82 -0.00
K 6.31 -4.70 -0.03
K 7.08 -2.07 0.09
K 7.21 1.38 0.12
K 7.20 4.73 0.03
K 3.78 4.68 -0.00
K 0.37 4.68 -0.01
K -3.04 4.75 0.04
K -6.41 4.81 0.02
K -7.16 1.99 -0.05
K -7.07 -1.45 0.01
Br -7.09 -4.70 -3.50
Br -7.10 -4.79 -7.20
K -7.16 4.75 -3.49
K -7.05 4.80 -7.03
Br 7.11 -4.87 -3.63
Br 7.15 -4.77 -7.15
K 7.03 4.70 -3.58
K 7.08 4.75 -7.08

Relaxed: K18Br4
Energy released: 20.9 eV, ±2%

Relaxed positions (Å):
K (-4.86, -2.07, -1.40); K (-1.31, -3.55, -3.39); K (2.41, -6.16, -3.10); K (1.40, -2.19, 0.21); K (5.35, -3.18, -1.69); K (4.81, 0.78, -0.07); K (1.13, 2.72, 1.14); K (4.11, 5.45, -0.69); K (0.00, 5.08, -2.96); K (-1.06, 0.67, -2.06); K (-2.60, 0.02, 1.77); K (-2.91, 4.42, 0.28); K (-6.46, 1.67, 0.04); K (-4.38, -0.92, -5.59); Br (-1.77, -2.22, -0.47); Br (-4.33, -3.60, -4.04); K (-4.30, 3.10, -3.82); K (-0.46, 1.51, -6.15); Br (4.42, -2.11, 1.02); Br (5.10, -0.35, -3.07); K (3.42, 2.34, -3.71); K (2.54, -1.62, -4.57)